Bond dissociation enthalpy by substituent, calculated (gas phase, 298.15 K, ±2 kJ/mol):

substituent	molecule	product	bond dissociation enthalpy (kJ/mol)
carboxymethyl	O=C(O)CC(Cl)CCc1ccc(Cl)cc1	O=C(O)CC(Cl)[CH]Cc1ccc(Cl)cc1 + [H]	412
H	ClCCCc1ccc(Cl)cc1	ClC[CH]Cc1ccc(Cl)cc1 + [H]	413
methylthio	CSC(Cl)CCc1ccc(Cl)cc1	CSC(Cl)[CH]Cc1ccc(Cl)cc1 + [H]	413
cyclopropyl	Clc1ccc(CCC(Cl)C2CC2)cc1	Clc1ccc(C[CH]C(Cl)C2CC2)cc1 + [H]	413
methyl	CC(Cl)CCc1ccc(Cl)cc1	CC(Cl)[CH]Cc1ccc(Cl)cc1 + [H]	415
hydroxy	OC(Cl)CCc1ccc(Cl)cc1	OC(Cl)[CH]Cc1ccc(Cl)cc1 + [H]	415

substituent	molecule	product	bond dissociation enthalpy (kJ/mol)
methoxy	COc1cnccc1C(N)=O	COc1[c]nccc1C(N)=O + [H]	439
dimethylamino	CN(C)c1cnccc1C(N)=O	CN(C)c1[c]nccc1C(N)=O + [H]	440
acetyl	CC(=O)c1cnccc1C(N)=O	CC(=O)c1[c]nccc1C(N)=O + [H]	441
isopropyl	CC(C)c1cnccc1C(N)=O	CC(C)c1[c]nccc1C(N)=O + [H]	444
H	NC(=O)c1ccncc1	NC(=O)c1c[c]ncc1 + [H]	450
mercapto	NC(=O)c1ccncc1S	NC(=O)c1ccn[c]c1S + [H]	451
carboxy	NC(=O)c1ccncc1C(=O)O	NC(=O)c1ccn[c]c1C(=O)O + [H]	451
nitro	NC(=O)c1ccncc1[N+](=O)[O-]	NC(=O)c1ccn[c]c1[N+](=O)[O-] + [H]	456